Deprotonation enthalpies (computed, gas phase, 298.15 K, from a machine-learned potential, ±2 kJ/mol)

ON=C(CB(O)O)B(O)O:

{"ion_formed": "[O-]N=C(CB(O)O)B(O)O", "atom": "O", "deprotonation_enthalpy_kj_per_mol": 1393.8}
{"ion_formed": "[O-]B(O)C(CB(O)O)=NO", "atom": "O", "deprotonation_enthalpy_kj_per_mol": 1400.9}

C#Cc1cc(C(C)C)ccn1:

{"ion_formed": "[C-]#Cc1cc(C(C)C)ccn1", "atom": "C", "deprotonation_enthalpy_kj_per_mol": 1545.7}

COc1ccc(C(F)(F)F)cc1S:

{"ion_formed": "COc1ccc(C(F)(F)F)cc1[S-]", "atom": "S", "deprotonation_enthalpy_kj_per_mol": 1396.4}

C=CCOC=CNC(C)=O:

{"ion_formed": "C=CCOC=C[N-]C(C)=O", "atom": "N", "deprotonation_enthalpy_kj_per_mol": 1480.3}
{"ion_formed": "C=CCOC=CNC([CH2-])=O", "atom": "C", "deprotonation_enthalpy_kj_per_mol": 1549.8}